**Bond strengths (computed, isolated molecules, 298.15 K, from a machine-learned potential, ±0.5 kcal/mol)**

NCSC[N+](=O)[O-]

bond: radicals formed | bond dissociation enthalpy (kcal/mol)
C-N: [NH2] (amino radical) + [CH2]SC[N+](=O)[O-] | 82.6
C-S: [CH2]N + O=[N+]([O-])C[S] | 71.1
C-S: NC[S] + [CH2][N+](=O)[O-] | 73.3
N-H: [NH]CSC[N+](=O)[O-] + [H] (hydrogen atom) | 102.3
C-H: N[CH]SC[N+](=O)[O-] + [H] (hydrogen atom) | 89.0
C-H: NCS[CH][N+](=O)[O-] + [H] (hydrogen atom) | 89.0
C-N: [CH2]SCN + O=[N+][O-] | 52.5

Nc1ccc(CSCBr)cc1

C-N: [NH2] (amino radical) + BrCSCc1cc[c]cc1 | 104.5
C-C: Nc1cc[c]cc1 + [CH2]SCBr | 99.7
C-S: [CH2]c1ccc(N)cc1 + [S]CBr | 65.0
C-S: Nc1ccc(C[S])cc1 + [CH2]Br | 75.2
C-Br: [CH2]SCc1ccc(N)cc1 + [Br] (bromine atom) | 64.5
N-H: [NH]c1ccc(CSCBr)cc1 + [H] (hydrogen atom) | 90.9
C-H: Nc1[c]cc(CSCBr)cc1 + [H] (hydrogen atom) | 113.2
C-H: Nc1c[c]c(CSCBr)cc1 + [H] (hydrogen atom) | 112.9
C-H: Nc1ccc([CH]SCBr)cc1 + [H] (hydrogen atom) | 86.2
C-H: Nc1ccc(CS[CH]Br)cc1 + [H] (hydrogen atom) | 94.6

Nc1ccc(CSCC(=O)O)cc1

C-N: [NH2] (amino radical) + O=C(O)CSCc1cc[c]cc1 | 104.3
C-C: Nc1cc[c]cc1 + [CH2]SCC(=O)O | 99.3
C-S: [CH2]c1ccc(N)cc1 + O=C(O)C[S] | 64.6
C-S: Nc1ccc(C[S])cc1 + [CH2]C(=O)O | 70.8
C-C: [CH2]SCc1ccc(N)cc1 + O=[C]O | 85.6
C-O: Nc1ccc(CSC[C]=O)cc1 + [OH] (hydroxyl radical) | 108.4
N-H: [NH]c1ccc(CSCC(=O)O)cc1 + [H] (hydrogen atom) | 90.5
C-H: Nc1[c]cc(CSCC(=O)O)cc1 + [H] (hydrogen atom) | 113.2
C-H: Nc1c[c]c(CSCC(=O)O)cc1 + [H] (hydrogen atom) | 113.7
C-H: Nc1ccc([CH]SCC(=O)O)cc1 + [H] (hydrogen atom) | 85.9
C-H: Nc1ccc(CS[CH]C(=O)O)cc1 + [H] (hydrogen atom) | 87.0
O-H: Nc1ccc(CSCC([O])=O)cc1 + [H] (hydrogen atom) | 106.5